## Enthalpies of homolysis (computed, isolated molecules, 298.15 K, ±2 kJ/mol)

### C=CCc1ccc(C2CC2)[nH]1

bond: radicals formed, enthalpy of homolysis (kJ/mol)
C-C: [CH]=C + [CH2]c1ccc(C2CC2)[nH]1, 358.9
C-C: [CH2]C=C + [c]1ccc(C2CC2)[nH]1, 403.1
C-C: C=CCc1cc[c][nH]1 + [CH]1CC1, 501.6
C-H: [CH]=CCc1ccc(C2CC2)[nH]1 + [H], 465.4
C-H: C=[C]Cc1ccc(C2CC2)[nH]1 + [H], 453.6
C-H: C=C[CH]c1ccc(C2CC2)[nH]1 + [H], 326.0
C-H: C=CCc1[c]cc(C2CC2)[nH]1 + [H], 498.3
C-H: C=CCc1c[c]c(C2CC2)[nH]1 + [H], 498.5
C-H: C=CCc1ccc([C]2CC2)[nH]1 + [H], 399.6
C-H: C=CCc1ccc(C2[CH]C2)[nH]1 + [H], 454.1
N-H: C=CCC1=CC=C(C2CC2)[N]1 + [H], 361.4

### CS(=O)(=O)CNc1cccc(CN)c1

C-S: [CH3] + NCc1cccc(NC[S](=O)=O)c1, 282.1
C-S: C[S](=O)=O + [CH2]Nc1cccc(CN)c1, 265.0
C-N: [CH2]S(C)(=O)=O + [NH]c1cccc(CN)c1, 318.8
C-N: CS(=O)(=O)C[NH] + NCc1c[c]ccc1, 426.0
C-C: CS(=O)(=O)CNc1c[c]ccc1 + [CH2]N, 398.7
C-N: [CH2]c1cccc(NCS(C)(=O)=O)c1 + [NH2], 306.7
C-H: [CH2]S(=O)(=O)CNc1cccc(CN)c1 + [H], 436.0
C-H: CS(=O)(=O)[CH]Nc1cccc(CN)c1 + [H], 364.4
N-H: CS(=O)(=O)C[N]c1cccc(CN)c1 + [H], 368.8
C-H: CS(=O)(=O)CNc1[c]ccc(CN)c1 + [H], 469.7
C-H: CS(=O)(=O)CNc1c[c]cc(CN)c1 + [H], 468.5
C-H: CS(=O)(=O)CNc1cc[c]c(CN)c1 + [H], 475.4
C-H: CS(=O)(=O)CNc1cccc([CH]N)c1 + [H], 339.2
N-H: CS(=O)(=O)CNc1cccc(C[NH])c1 + [H], 414.3
C-H: CS(=O)(=O)CNc1[c]c(CN)ccc1 + [H], 468.3

### C(=CC1CC1)C=Nc1ccncc1

C-C: [CH]=CC=Nc1ccncc1 + [CH]1CC1, 474.8
C-C: [CH]=CC1CC1 + [CH]=Nc1ccncc1, 450.4
C-N: [N]=CC=CC1CC1 + [c]1ccncc1, 385.0
C-H: [C](=CC1CC1)C=Nc1ccncc1 + [H], 470.1
C-H: [C](=CC=Nc1ccncc1)C1CC1 + [H], 451.8
C-H: C(=C[C]1CC1)C=Nc1ccncc1 + [H], 379.2
C-H: [CH]1CC1C=CC=Nc1ccncc1 + [H], 458.7
C-H: [C](C=CC1CC1)=Nc1ccncc1 + [H], 410.4
C-H: [c]1cnccc1N=CC=CC1CC1 + [H], 482.4
C-H: [c]1cc(N=CC=CC2CC2)ccn1 + [H], 451.7

### CCCC(=O)NCC(F)(F)F

C-C: [CH3] + [CH2]CC(=O)NCC(F)(F)F, 376.2
C-C: [CH2]C + [CH2]C(=O)NCC(F)(F)F, 360.5
C-C: [CH2]CC + O=[C]NCC(F)(F)F, 374.7
C-N: CCC[C]=O + [NH]CC(F)(F)F, 407.9
C-N: CCCC([NH])=O + [CH2]C(F)(F)F, 406.9
C-C: [CH2]NC(=O)CCC + F[C](F)F, 389.3
C-F: CCCC(=O)NC[C](F)F + [F], 535.4
C-H: [CH2]CCC(=O)NCC(F)(F)F + [H], 426.9
C-H: C[CH]CC(=O)NCC(F)(F)F + [H], 416.4
C-H: CC[CH]C(=O)NCC(F)(F)F + [H], 395.6
N-H: CCCC(=O)[N]CC(F)(F)F + [H], 456.3
C-H: CCCC(=O)N[CH]C(F)(F)F + [H], 399.8

### NC(Cl)C(=O)NCF

C-N: [NH2] + O=C([CH]Cl)NCF, 345.9
C-Cl: N[CH]C(=O)NCF + [Cl], 281.8
C-C: N[CH]Cl + O=[C]NCF, 345.9
C-N: NC(Cl)[C]=O + [NH]CF, 409.4
C-N: [NH]C(=O)C(N)Cl + [CH2]F, 424.7
C-F: [CH2]NC(=O)C(N)Cl + [F], 454.3
N-H: [NH]C(Cl)C(=O)NCF + [H], 437.3
C-H: N[C](Cl)C(=O)NCF + [H], 348.1
N-H: NC(Cl)C(=O)[N]CF + [H], 457.6
C-H: NC(Cl)C(=O)N[CH]F + [H], 413.6

### C1CCC2NCNC2C1

C-H: [CH]1CCC2NCNC2C1 + [H], 409.2
C-H: [CH]1CCCC2NCNC12 + [H], 410.6
C-H: C1CCC2NCN[C]2C1 + [H], 380.7
N-H: C1CCC2NC[N]C2C1 + [H], 383.2
C-H: [CH]1NC2CCCCC2N1 + [H], 371.2